**Enthalpies of homolysis (computed, isolated molecules, 298.15 K, some bonds left out, ±0.5 kcal/mol)**

**OCCC=CCl**

bond,radicals formed,enthalpy of homolysis (kcal/mol)
C-H,OCCC=[C]Cl + [H] (hydrogen atom),108.9
C-H,OCC[C]=CCl + [H] (hydrogen atom),107.5
O-H,[O]CCC=CCl + [H] (hydrogen atom),105.3
C-C,[CH2]CO + [CH]=CCl,102.9
C-Cl,[CH]=CCCO + [Cl] (chlorine atom),95.1
C-O,[OH] (hydroxyl radical) + [CH2]CC=CCl,94.9
C-H,O[CH]CC=CCl + [H] (hydrogen atom),94.8
C-H,OC[CH]C=CCl + [H] (hydrogen atom),86.5
C-C,[CH2]O + [CH2]C=CCl,71.2

**CC(=O)NN1CCC(C(C)(C)C)CC1**

bond,radicals formed,enthalpy of homolysis (kcal/mol)
C-H,[CH2]C(C)(C)C1CCN(NC(C)=O)CC1 + [H] (hydrogen atom),101.7
C-H,CC(=O)NN1C[CH]C(C(C)(C)C)CC1 + [H] (hydrogen atom),99.7
C-H,[CH2]C(=O)NN1CCC(C(C)(C)C)CC1 + [H] (hydrogen atom),99.7
C-H,CC(=O)NN1CC[C](C(C)(C)C)CC1 + [H] (hydrogen atom),97.7
C-H,CC(=O)NN1[CH]CC(C(C)(C)C)CC1 + [H] (hydrogen atom),93.8
C-C,[CH3] (methyl radical) + CC(C)(C)C1CCN(N[C]=O)CC1,87.6
C-C,C[C](C)C1CCN(NC(C)=O)CC1 + [CH3] (methyl radical),86.0
N-H,CC(=O)[N]N1CCC(C(C)(C)C)CC1 + [H] (hydrogen atom),84.4
C-C,CC(=O)NN1CC[CH]CC1 + C[C](C)C (tert-butyl radical),84.1
C-N,C[C]=O (acetyl radical) + CC(C)(C)C1CCN([NH])CC1,76.3
N-N,CC([NH])=O + CC(C)(C)C1CC[N]CC1,72.8

**CN=C(CF)CC1CO1**

bond,radicals formed,enthalpy of homolysis (kcal/mol)
C-H,CN=C(CF)CC1[CH]O1 + [H] (hydrogen atom),104.1
C-H,CN=C(CF)C[C]1CO1 + [H] (hydrogen atom),101.9
C-F,[CH2]C(CC1CO1)=NC + [F] (fluorine atom),100.4
C-H,CN=C([CH]F)CC1CO1 + [H] (hydrogen atom),88.6
C-H,CN=C([CH]C1CO1)CF + [H] (hydrogen atom),87.6
C-H,[CH2]N=C(CF)CC1CO1 + [H] (hydrogen atom),87.6
C-C,CN=[C]CC1CO1 + [CH2]F,86.9
C-C,CN=[C]CF + [CH2]C1CO1,85.4
C-C,[CH2]C(CF)=NC + [CH]1CO1,84.7
C-N,[CH3] (methyl radical) + [N]=C(CF)CC1CO1,73.1

**NC(O)CC(=O)O**

bond,radicals formed,enthalpy of homolysis (kcal/mol)
O-H,NC(O)CC([O])=O + [H] (hydrogen atom),111.5
C-O,NC(O)C[C]=O + [OH] (hydroxyl radical),110.6
O-H,NC([O])CC(=O)O + [H] (hydrogen atom),109.4
N-H,[NH]C(O)CC(=O)O + [H] (hydrogen atom),102.7
C-H,NC(O)[CH]C(=O)O + [H] (hydrogen atom),97.1
C-C,[CH2]C(N)O + O=[C]O,95.8
C-O,N[CH]CC(=O)O + [OH] (hydroxyl radical),95.1
C-H,N[C](O)CC(=O)O + [H] (hydrogen atom),93.4
C-N,[NH2] (amino radical) + O=C(O)C[CH]O,88.8
C-C,N[CH]O + [CH2]C(=O)O,85.4

**ON=Cc1ccc(Br)cc1**

bond,radicals formed,enthalpy of homolysis (kcal/mol)
C-H,ON=Cc1c[c]c(Br)cc1 + [H] (hydrogen atom),114.1
C-H,ON=Cc1[c]cc(Br)cc1 + [H] (hydrogen atom),113.3
C-C,[CH]=NO + Brc1cc[c]cc1,112.7
O-H,[O]N=Cc1ccc(Br)cc1 + [H] (hydrogen atom),83.3
C-Br,ON=Cc1cc[c]cc1 + [Br] (bromine atom),82.2
N-O,[OH] (hydroxyl radical) + [N]=Cc1ccc(Br)cc1,63.1

**CC(O)C(O)c1ccccc1**

bond,radicals formed,enthalpy of homolysis (kcal/mol)
C-H,CC(O)C(O)c1cc[c]cc1 + [H] (hydrogen atom),112.9
C-H,CC(O)C(O)c1[c]cccc1 + [H] (hydrogen atom),112.8
C-H,CC(O)C(O)c1c[c]ccc1 + [H] (hydrogen atom),112.6
O-H,CC([O])C(O)c1ccccc1 + [H] (hydrogen atom),107.1
O-H,CC(O)C([O])c1ccccc1 + [H] (hydrogen atom),106.6
C-H,[CH2]C(O)C(O)c1ccccc1 + [H] (hydrogen atom),102.9
C-C,CC(O)[CH]O + [c]1ccccc1 (phenyl radical),101.2
C-O,C[CH]C(O)c1ccccc1 + [OH] (hydroxyl radical),98.5
C-H,C[C](O)C(O)c1ccccc1 + [H] (hydrogen atom),94.3
C-C,[CH3] (methyl radical) + O[CH]C(O)c1ccccc1,88.9
C-O,CC(O)[CH]c1ccccc1 + [OH] (hydroxyl radical),87.0
C-H,CC(O)[C](O)c1ccccc1 + [H] (hydrogen atom),84.9
C-C,C[CH]O + O[CH]c1ccccc1,74.3

**OCc1cscc1Br**

bond,radicals formed,enthalpy of homolysis (kcal/mol)
C-H,OCc1cs[c]c1Br + [H] (hydrogen atom),119.3
C-H,OCc1[c]scc1Br + [H] (hydrogen atom),117.9
O-H,[O]Cc1cscc1Br + [H] (hydrogen atom),105.4
C-C,[CH2]O + Brc1[c]csc1,104.3
C-Br,OCc1[c]csc1 + [Br] (bromine atom),84.7
C-H,O[CH]c1cscc1Br + [H] (hydrogen atom),84.2
C-O,[OH] (hydroxyl radical) + [CH2]c1cscc1Br,82.1